Bond lengths and angles (calculated, gas phase, atoms numbered as in the SMILES, hydrogens last):

**O=C(O)N(O)[C@H]1CCCOC1**

bond: length (Å)
O1=C2: 1.216
C2-O3: 1.345
C2-N4: 1.357
N4-O5: 1.408
N4-C6: 1.456
C6-C7: 1.525
C7-C8: 1.526
C8-C9: 1.518
C9-O10: 1.418
O10-C11: 1.413
C11-C6: 1.525

angle: value (degrees)
O1-C2-O3: 124.2
O1-C2-N4: 123.0
O3-C2-N4: 112.8
C2-N4-O5: 112.0
C2-N4-C6: 123.3
O5-N4-C6: 112.2
N4-C6-C7: 112.8
N4-C6-C11: 109.4
C7-C6-C11: 110.5
C6-C7-C8: 109.5
C7-C8-C9: 110.0
C8-C9-O10: 111.1
C9-O10-C11: 111.3
O10-C11-C6: 110.2

**C1CC[C@]23OCCCN[C@H]2[C@@H]3OC1**

bond: length (Å)
C1-C2: 1.527
C2-C3: 1.528
C3-C4: 1.508
C4-O5: 1.402
O5-C6: 1.425
C6-C7: 1.523
C7-C8: 1.523
C8-N9: 1.460
N9-C10: 1.442
C10-C11: 1.508
C11-O12: 1.391
O12-C13: 1.427
C13-C1: 1.520
C10-C4: 1.509
C11-C4: 1.501

angle: value (degrees)
C2-C1-C13: 115.9
C1-C2-C3: 112.9
C2-C3-C4: 111.5
C3-C4-O5: 113.9
C3-C4-C10: 120.1
C3-C4-C11: 119.0
O5-C4-C10: 118.9
O5-C4-C11: 114.5
C10-C4-C11: 60.1
C4-O5-C6: 112.2
O5-C6-C7: 110.8
C6-C7-C8: 112.3
C7-C8-N9: 112.2
C8-N9-C10: 117.0

**C1CC[C@]23OCCCN[C@@H]2[C@H]3OC1**

bond: length (Å)
C1-C2: 1.547
C2-C3: 1.543
C3-C4: 1.507
C4-O5: 1.411
O5-C6: 1.436
C6-C7: 1.545
C7-C8: 1.548
C8-N9: 1.482
N9-C10: 1.429
C10-C11: 1.490
C11-O12: 1.381
O12-C13: 1.444
C13-C1: 1.541
C10-C4: 1.499
C11-C4: 1.507

angle: value (degrees)
C2-C1-C13: 118.3
C1-C2-C3: 117.2
C2-C3-C4: 104.8
C3-C4-O5: 112.8
C3-C4-C10: 133.7
C3-C4-C11: 108.5
O5-C4-C10: 109.0
O5-C4-C11: 124.6
C10-C4-C11: 59.4
C4-O5-C6: 106.3
O5-C6-C7: 118.4
C6-C7-C8: 118.5
C7-C8-N9: 116.2
C8-N9-C10: 104.6

**C1CC[C@]23OCCCN[C@@H]2[C@@H]3OC1**

bond: length (Å)
C1-C2: 1.525
C2-C3: 1.532
C3-C4: 1.516
C4-O5: 1.401
O5-C6: 1.441
C6-C7: 1.545
C7-C8: 1.541
C8-N9: 1.475
N9-C10: 1.429
C10-C11: 1.506
C11-O12: 1.382
O12-C13: 1.427
C13-C1: 1.515
C10-C4: 1.490
C11-C4: 1.518

angle: value (degrees)
C2-C1-C13: 114.5
C1-C2-C3: 113.7
C2-C3-C4: 112.0
C3-C4-O5: 113.4
C3-C4-C10: 121.0
C3-C4-C11: 113.2
O5-C4-C10: 114.0
O5-C4-C11: 125.5
C10-C4-C11: 60.1
C4-O5-C6: 109.6
O5-C6-C7: 118.1
C6-C7-C8: 119.8
C7-C8-N9: 114.1
C8-N9-C10: 103.0